Computed conformers of CC(=O)OCC(=O)/C=C(/O)c1ccc(C)cc1 (isolated molecules, atoms numbered as in the SMILES, hydrogens last, machine-learned potential, ±0.1 kcal/mol)

| conformer | shape | energy above the lowest (kcal/mol) |
| --- | --- | --- |
| 1 | C1-C2-O4-C5 173°; C2-O4-C5-C6 -68°; O4-C5-C6-O7 -9°; C5-C6-C8-C9 -158°; C8-C9-O10-H24 -168° | 0.00 |
| 2 | C1-C2-O4-C5 179°; C2-O4-C5-C6 -66°; O4-C5-C6-O7 157°; C5-C6-C8-C9 159°; C8-C9-O10-H24 169° | 0.29 |
| 3 | C1-C2-O4-C5 172°; C2-O4-C5-C6 -72°; O4-C5-C6-O7 -9°; C5-C6-C8-C9 -37°; C8-C9-O10-H24 -7° | 0.46 |
| 4 | C1-C2-O4-C5 172°; C2-O4-C5-C6 -72°; O4-C5-C6-O7 -9°; C5-C6-C8-C9 -38°; C8-C9-O10-H24 165° | 0.55 |
| 5 | C1-C2-O4-C5 171°; C2-O4-C5-C6 -77°; O4-C5-C6-O7 5°; C5-C6-C8-C9 -2°; C8-C9-O10-H24 -2° | 1.37 |